**Conformers, computed (gas phase, atoms numbered as in the SMILES, hydrogens last, ±0.1 kcal/mol)**

**CNCF**

conformer: shape, ΔE (kcal/mol)
- 1: C1-N2-C3-F4 62°, 0.00
- 2: C1-N2-C3-F4 -87°, 4.06
- 3: C1-N2-C3-F4 -160°, 5.48

**O=C(O)CCC(=O)C[C@@H](O)Cl**

- 1: O1-C2-O3-H12 -1°; O1-C2-C4-C5 7°; C2-C4-C5-C6 65°; C4-C5-C6-O7 19°; C5-C6-C8-C9 -148°; hydrogen bond O10-H···O7 1.91 Å, 0.00
- 2: O1-C2-O3-H12 1°; O1-C2-C4-C5 -156°; C2-C4-C5-C6 61°; C4-C5-C6-O7 5°; C5-C6-C8-C9 -133°; hydrogen bond O10-H···O7 1.92 Å, 1.93

**C=C[C@@]12CCN[C@H]1OC[C@@H](C(F)(F)F)CC2**

- 1: C1-C2-C3-C4 103°; C9-C10-C11-F12 -50°, 0.00
- 2: C1-C2-C3-C4 63°; C9-C10-C11-F12 -171°, 0.01
- 3: C1-C2-C3-C4 15°; C9-C10-C11-F12 69°, 0.05
- 4: C1-C2-C3-C4 -119°; C9-C10-C11-F12 70°, 1.25
- 5: C1-C2-C3-C4 -121°; C9-C10-C11-F12 -176°, 6.06

**C=C[C@@]12CCN[C@H]1OC[C@H](C(F)(F)F)CC2**

- 1: C1-C2-C3-C4 89°; C9-C10-C11-F12 61°, 0.00
- 2: C1-C2-C3-C4 108°; C9-C10-C11-F12 57°, 1.12
- 3: C1-C2-C3-C4 -92°; C9-C10-C11-F12 -63°, 1.78
- 4: C1-C2-C3-C4 92°; C9-C10-C11-F12 53°, 5.27

**CC(C)C#C[C@@H](N[C@@H]1N(C(=O)O)[C@]1(Cl)C(F)F)c1ncccn1**

- 1: C5-C6-N7-C8 64°; C6-N7-C8-N9 -72°; C8-N9-C10-O11 134°; N9-C10-O12-H34 7°; N9-C13-C15-F16 -154°; hydrogen bond O12-H···N19 1.86 Å, 0.00
- 2: C5-C6-N7-C8 -157°; C6-N7-C8-N9 -84°; C8-N9-C10-O11 122°; N9-C10-O12-H34 -11°; N9-C13-C15-F16 -154°; hydrogen bond O12-H···N19 1.81 Å, 1.98
- 3: C5-C6-N7-C8 64°; C6-N7-C8-N9 176°; C8-N9-C10-O11 134°; N9-C10-O12-H34 -175°; N9-C13-C15-F16 -37°, 3.25
- 4: C5-C6-N7-C8 -174°; C6-N7-C8-N9 168°; C8-N9-C10-O11 51°; N9-C10-O12-H34 -175°; N9-C13-C15-F16 93°, 3.64
- 5: C5-C6-N7-C8 -69°; C6-N7-C8-N9 -84°; C8-N9-C10-O11 130°; N9-C10-O12-H34 -175°; N9-C13-C15-F16 -155°, 4.05

**OB(O)[C@@]12C[C@@H]1C[C@@H](C(F)(F)F)CN2**

- 1: H15-O1-B2-O3 180°; O1-B2-O3-H16 0°; O1-B2-C4-C5 147°; C7-C8-C9-F10 64°; hydrogen bond O1-H···N14 2.20 Å, 0.00
- 2: H15-O1-B2-O3 0°; O1-B2-O3-H16 0°; O1-B2-C4-C5 -34°; C7-C8-C9-F10 -176°, 6.42
- 3: H15-O1-B2-O3 1°; O1-B2-O3-H16 -1°; O1-B2-C4-C5 -31°; C7-C8-C9-F10 -62°, 7.11
- 4: H15-O1-B2-O3 -176°; O1-B2-O3-H16 2°; O1-B2-C4-C5 -12°; C7-C8-C9-F10 -56°, 8.89
- 5: H15-O1-B2-O3 -1°; O1-B2-O3-H16 -2°; O1-B2-C4-C5 -41°; C7-C8-C9-F10 -175°, 10.17